## Computed enthalpies of isomers of C8H12ClN (isolated molecules, 298.15 K, machine-learned potential, ±0.5 kcal/mol)

isomer,relative enthalpy (kcal/mol)
CC(C)c1ccc(CCl)[nH]1,0.0
C=CC[C@H](Cl)CCCC#N,15.8